Bonds broken and formed (computed, isolated molecules, 298.15 K, bond dissociation enthalpies in kcal/mol, from a machine-learned potential, ±0.6 kcal/mol)

O=CCc1cccc(C2CO2)c1 + C (methane) → CC(=O)Cc1cccc(C2CO2)c1 + [H][H] (hydrogen): ΔH 5.0 kcal/mol
  broken: C-H in O=CCc1cccc(C2CO2)c1 89.7, C-H in C (methane) 104.7
  formed: C-C in CC(=O)Cc1cccc(C2CO2)c1 85.3, H-H in [H][H] (hydrogen) 104.1

CC(C)(C)c1ccnc([N+](=O)[O-])c1 + BrBr (bromine) → Br (hydrogen bromide) + CC(C)(C)c1ccnc([N+](=O)[O-])c1Br: ΔH -0.6 kcal/mol
  broken: H-C in CC(C)(C)c1ccnc([N+](=O)[O-])c1 114.0, Br-Br in BrBr (bromine) 46.0
  formed: H-Br in Br (hydrogen bromide) 87.2, C-Br in CC(C)(C)c1ccnc([N+](=O)[O-])c1Br 73.4